# Heats of reaction (calculated, gas phase, 298.15 K, machine-learned potential, ±3 kJ/mol)

reaction: type, reaction enthalpy (kJ/mol), Gibbs energy of reaction (kJ/mol)
CC(CCF)S(C)(=O)=O + ClCl ⇌ CC(Cl)(CCF)S(C)(=O)=O + Cl: chlorination of a saturated carbon, -114, -109
CC(CCF)S(C)(=O)=O + ClCl ⇌ CS(=O)(=O)C(CCl)CCF + Cl: chlorination of a saturated carbon, -112, -108
CC(CCF)S(C)(=O)=O + C ⇌ CCC(C)S(C)(=O)=O + CF: exchange of groups with methane, 24, 19